**Enthalpies of isomers (calculated, gas phase, 298.15 K, from a machine-learned potential, ±0.012 eV)**

C11H21F3NP:

isomer: enthalpy above the lowest of these (eV)
CP(C)[C@H]1CC[C@@H](C(F)(F)F)C[C@H](CN)C1: 0.096
CP(C)[C@H]1CC[C@H](C(F)(F)F)C[C@@H](CN)C1: 0.030
CP(C)[C@H]1CC[C@@H](C(F)(F)F)C[C@@H](CN)C1: 0.029
CP(C)[C@H]1CC[C@H](C(F)(F)F)C[C@H](CN)C1: 0.000

C4H10OS:

CCSCOC: 0.847
CO[C@H](C)CS: 0.666
C[C@H](CO)CS: 0.337
C[C@H](O)CCS: 0.224
CC(C)(S)CO: 0.138
CC(C)(O)CS: 0.000

C11H16O3S:

COc1ccc([C@H](O)[C@@H](O)CSC)cc1: 0.048
COc1ccc([C@H](O)[C@H](O)CSC)cc1: 0.000

C8H13NO2:

C=C[C@H](O/C=C/CN)C(C)=O: 2.029
C=C[C@H]1CCC[C@@H](C(N)=O)O1: 0.339
CC(C)N1C[C@H](C=O)CC1=O: 0.000